Calculated forces (±0.009 eV/Å), one bond to hydrogen stretched or pressed. Atoms in the order of the SMILES, hydrogens last

molecule                     bond     relaxed length (Å)  length (Å)  force on H, away from its neighbour (eV/Å)  energy above the relaxed shape (eV)
CN(C)c1cc(P(C)C)on1          C3–H15   1.09                1.19        -2.65                                       0.16
CSCc1cccc(-c2ccccc2)c1       C11–H25  1.08                1.41        -4.75                                       1.04
OCC/C=C/C1CC1                C2–H11   1.09                1.21        -2.49                                       0.15
C=C(CO/C=C\C)c1ccc(C#N)cc1   C7–H22   1.09                1.31        -4.06                                       0.54
COc1ccc(-c2ccc(O)o2)cc1      C14–H24  1.08                1.19        -2.82                                       0.17
C[S@](=O)[C@@H](O)C(=O)CCCl  C1–H13   1.10                1.42        -4.55                                       1.00